Enthalpies of homolysis, calculated (isolated molecules, 298.15 K, some bonds left out, ±2 kJ/mol)

C#CC1CCCC(C(F)(F)F)N1:

{"bond": "C-C", "radicals_formed": "[C]#C + FC(F)(F)C1CCC[CH]N1", "enthalpy_of_homolysis_kj_per_mol": 491.5}
{"bond": "C-C", "radicals_formed": "C#CC1CCC[CH]N1 + F[C](F)F", "enthalpy_of_homolysis_kj_per_mol": 392.9}
{"bond": "C-F", "radicals_formed": "C#CC1CCCC([C](F)F)N1 + fluorine atom ([F])", "enthalpy_of_homolysis_kj_per_mol": 534.3}
{"bond": "C-H", "radicals_formed": "[C]#CC1CCCC(C(F)(F)F)N1 + hydrogen atom ([H])", "enthalpy_of_homolysis_kj_per_mol": 554.5}
{"bond": "C-H", "radicals_formed": "C#C[C]1CCCC(C(F)(F)F)N1 + hydrogen atom ([H])", "enthalpy_of_homolysis_kj_per_mol": 343.9}
{"bond": "C-H", "radicals_formed": "C#CC1[CH]CCC(C(F)(F)F)N1 + hydrogen atom ([H])", "enthalpy_of_homolysis_kj_per_mol": 425.1}
{"bond": "C-H", "radicals_formed": "C#CC1C[CH]CC(C(F)(F)F)N1 + hydrogen atom ([H])", "enthalpy_of_homolysis_kj_per_mol": 417.8}
{"bond": "C-H", "radicals_formed": "C#CC1CC[CH]C(C(F)(F)F)N1 + hydrogen atom ([H])", "enthalpy_of_homolysis_kj_per_mol": 423.0}
{"bond": "C-H", "radicals_formed": "C#CC1CCC[C](C(F)(F)F)N1 + hydrogen atom ([H])", "enthalpy_of_homolysis_kj_per_mol": 384.1}
{"bond": "N-H", "radicals_formed": "C#CC1CCCC(C(F)(F)F)[N]1 + hydrogen atom ([H])", "enthalpy_of_homolysis_kj_per_mol": 409.1}

CC#CNC(=S)NC#N:

{"bond": "C-C", "radicals_formed": "methyl radical ([CH3]) + [C]#CNC(=S)NC#N", "enthalpy_of_homolysis_kj_per_mol": 480.6}
{"bond": "C-N", "radicals_formed": "[C]#CC + N#CNC([NH])=S", "enthalpy_of_homolysis_kj_per_mol": 460.0}
{"bond": "C-N", "radicals_formed": "CC#C[NH] + N#CN[C]=S", "enthalpy_of_homolysis_kj_per_mol": 321.7}
{"bond": "C-N", "radicals_formed": "CC#CN[C]=S + N#C[NH]", "enthalpy_of_homolysis_kj_per_mol": 337.9}
{"bond": "C-N", "radicals_formed": "CC#CNC([NH])=S + [C]#N", "enthalpy_of_homolysis_kj_per_mol": 430.9}
{"bond": "C-H", "radicals_formed": "[CH2]C#CNC(=S)NC#N + hydrogen atom ([H])", "enthalpy_of_homolysis_kj_per_mol": 377.3}
{"bond": "N-H", "radicals_formed": "CC#C[N]C(=S)NC#N + hydrogen atom ([H])", "enthalpy_of_homolysis_kj_per_mol": 367.5}
{"bond": "N-H", "radicals_formed": "CC#CNC(=S)[N]C#N + hydrogen atom ([H])", "enthalpy_of_homolysis_kj_per_mol": 375.8}

COCOC(=O)C(O)Cl:

{"bond": "C-O", "radicals_formed": "methyl radical ([CH3]) + [O]COC(=O)C(O)Cl", "enthalpy_of_homolysis_kj_per_mol": 351.2}
{"bond": "C-O", "radicals_formed": "methoxy radical (C[O]) + [CH2]OC(=O)C(O)Cl", "enthalpy_of_homolysis_kj_per_mol": 377.6}
{"bond": "C-O", "radicals_formed": "COC[O] + O=[C]C(O)Cl", "enthalpy_of_homolysis_kj_per_mol": 417.1}
{"bond": "C-C", "radicals_formed": "COCO[C]=O + O[CH]Cl", "enthalpy_of_homolysis_kj_per_mol": 364.7}
{"bond": "C-O", "radicals_formed": "COCOC(=O)[CH]Cl + hydroxyl radical ([OH])", "enthalpy_of_homolysis_kj_per_mol": 382.0}
{"bond": "C-Cl", "radicals_formed": "COCOC(=O)[CH]O + chlorine atom ([Cl])", "enthalpy_of_homolysis_kj_per_mol": 292.1}
{"bond": "C-H", "radicals_formed": "[CH2]OCOC(=O)C(O)Cl + hydrogen atom ([H])", "enthalpy_of_homolysis_kj_per_mol": 412.2}
{"bond": "C-H", "radicals_formed": "CO[CH]OC(=O)C(O)Cl + hydrogen atom ([H])", "enthalpy_of_homolysis_kj_per_mol": 414.1}
{"bond": "C-H", "radicals_formed": "COCOC(=O)[C](O)Cl + hydrogen atom ([H])", "enthalpy_of_homolysis_kj_per_mol": 365.1}
{"bond": "O-H", "radicals_formed": "COCOC(=O)C([O])Cl + hydrogen atom ([H])", "enthalpy_of_homolysis_kj_per_mol": 466.3}